Calculated enthalpies of isomers (gas phase, 298.15 K)

**C6H10N2O2 (±0.5 kcal/mol)**

isomer,enthalpy above the lowest of these (kcal/mol)
O=CN1CCN(C=O)CC1,0.0
CN(C)c1coc(CO)n1,27.9
C/N=C(\C[C@@H]1CO1)C(N)=O,31.8
CCOc1cn[nH]c1CO,35.2
COc1cc(N(C)C)on1,55.1

**C10H16Br2N2O2S (±0.3 kcal/mol)**

isomer,enthalpy above the lowest of these (kcal/mol)
C[C@@]1(N)S[C@@H](CCO)[C@@](Br)(C#N)[C@H]1OCCBr,0.0
C[C@@]1(N)S[C@@H](CCO)[C@](Br)(C#N)[C@@H]1OCCBr,0.9
C[C@@]1(N)S[C@@H](CCO)[C@](Br)(C#N)[C@H]1OCCBr,1.4
C[C@@]1(N)S[C@H](CCO)[C@@](Br)(C#N)[C@@H]1OCCBr,1.7

**C14H17N7O2S (±0.3 kcal/mol)**

isomer,enthalpy above the lowest of these (kcal/mol)
CC[C@@H]1CC[C@H]1NCOc1cn(C#Cc2nc(C(N)=O)ns2)nn1,0.0
CC[C@@H]1CC[C@@H]1NCOc1cn(C#Cc2nc(C(N)=O)ns2)nn1,2.1

**C3H5Cl2NO (±0.3 kcal/mol)**

isomer,enthalpy above the lowest of these (kcal/mol)
O=C(CCl)NCCl,0.0
CC(=O)NC(Cl)Cl,0.4
O=CN(CCl)CCl,7.8
O/N=C(\Cl)CCCl,43.3
O=NC(CCl)CCl,61.5

**C5H5BrN2O (±0.4 kcal/mol)**

isomer,enthalpy above the lowest of these (kcal/mol)
OCc1nccc(Br)n1,0.0
COc1ccnc(Br)n1,1.4
CC(=O)c1cc(Br)[nH]n1,7.4
COc1ccc(Br)nn1,26.8

**C3H9N3 (±0.16 kcal/mol)**

isomer,enthalpy above the lowest of these (kcal/mol)
NC[N@@]1C[C@@H]1N,0.0
NC[N@@]1C[C@H]1N,2.2

**C14H21N3O4S (±0.3 kcal/mol)**

isomer,enthalpy above the lowest of these (kcal/mol)
Nc1cc(S(=O)(=O)N[C@@H]2CC[C@@H]3O[C@H](CO)CC[C@H]32)ccn1,0.0
Nc1cc(S(=O)(=O)N[C@@H]2CC[C@@H]3O[C@H](CO)CC[C@@H]32)ccn1,0.3
Nc1cc(S(=O)(=O)N[C@@H]2CC[C@@H]3O[C@@H](CO)CC[C@@H]32)ccn1,0.7
Nc1cc(S(=O)(=O)N[C@@H]2CC[C@@H]3O[C@@H](CO)CC[C@H]32)ccn1,4.7

**C5H7ClO2 (±0.4 kcal/mol)**

isomer,enthalpy above the lowest of these (kcal/mol)
O=C(O)CC/C=C\Cl,0.0
O=C(O)[C@@H]1CC[C@H]1Cl,2.8
CC(=O)CC(=O)CCl,5.2
CC(=O)C(=O)CCCl,6.8
COC(=O)/C=C(\C)Cl,7.0
CC(=O)O/C=C/CCl,8.5
C=C[C@@H](Cl)OC(C)=O,8.8
CC(=O)O[C@@H]1C[C@H]1Cl,18.8
O=C/C=C/[C@@H](O)CCl,21.5
O=C=C(CCl)CCO,27.0
O[C@@H](/C=C\Cl)[C@H]1CO1,47.0
ClC[C@@H]1C=CCOO1,78.9